**Reaction enthalpies from bond strengths, calculated (isolated molecules, 298.15 K, bond dissociation enthalpies in kcal/mol, ±0.5 kcal/mol)**

O=C1CCO1 + hydrogen chloride (Cl) -> O=C1CC(Cl)O1 + hydrogen ([H][H]): ΔH 14.4 kcal/mol
  broken: C-H in O=C1CCO1 101.4, Cl-H in hydrogen chloride (Cl) 103.0
  formed: C-Cl in O=C1CC(Cl)O1 85.9, H-H in hydrogen ([H][H]) 104.1

O=C(O)CC1CCC(C(F)F)C1=O + hydrogen fluoride (F) -> fluoroform (FC(F)F) + O=C(O)CC1CCCC1=O: ΔH 4.3 kcal/mol
  broken: C-C in O=C(O)CC1CCC(C(F)F)C1=O 87.0, F-H in hydrogen fluoride (F) 136.3
  formed: C-F in fluoroform (FC(F)F) 127.5, C-H in O=C(O)CC1CCCC1=O 91.5

COc1cc(N)ccn1 + hydrogen chloride (Cl) -> COc1cc(N)c(Cl)cn1 + hydrogen ([H][H]): ΔH 14.7 kcal/mol
  broken: C-H in COc1cc(N)ccn1 115.1, Cl-H in hydrogen chloride (Cl) 103.0
  formed: C-Cl in COc1cc(N)c(Cl)cn1 99.3, H-H in hydrogen ([H][H]) 104.1

c1ccc(CN2CCOC(C3CC3)C2)cc1 + hydrogen bromide (Br) -> BrC1CN(Cc2ccccc2)CCO1 + cyclopropane (C1CC1): ΔH 5.9 kcal/mol
  broken: C-C in c1ccc(CN2CCOC(C3CC3)C2)cc1 98.3, Br-H in hydrogen bromide (Br) 87.2
  formed: C-Br in BrC1CN(Cc2ccccc2)CCO1 70.9, C-H in cyclopropane (C1CC1) 108.7